**Cube of single atoms of F and Li, Li9F9, computed**

Start (Å):
Li 2.00 -0.00 0.07
F 3.90 0.04 -0.02
Li 4.25 1.76 0.10
F 4.17 3.83 -0.02
Li 2.70 4.20 -0.06
F 0.60 4.18 0.02
Li -0.06 2.87 0.01
F -0.02 -0.01 3.28
Li 2.83 -0.02 4.22
F 4.08 0.66 4.20
Li 4.16 2.59 4.17
F 3.73 4.27 4.13
Li 1.89 4.27 4.21
F -0.09 3.90 4.24
Li 0.10 2.06 4.13
F 4.11 0.10 2.06
Li 4.21 4.17 2.08
F -0.10 4.17 2.13

Relaxed: Li9F9
Energy released: 18.9 eV, ±2%

Relaxed positions (Å):
Li 1.43 0.33 1.47
F 2.48 1.22 0.34
Li 3.92 2.18 0.68
F 3.76 4.02 0.36
Li 2.46 4.42 -0.69
F 1.03 3.62 -1.01
Li 0.91 2.16 -0.10
F 1.23 0.11 3.22
Li 1.81 1.00 4.61
F 3.27 1.88 5.04
Li 4.42 2.52 3.89
F 3.58 4.19 3.70
Li 2.27 3.40 4.62
F 0.76 2.51 4.32
Li 0.04 1.55 2.99
F 4.87 2.40 2.19
Li 4.26 4.12 2.07
F -0.02 1.42 1.24

**Spiral of single atoms of H, Na and O, Na11H7O10**

Start (Å):
O (-0.29, 0.83, -0.01); Na (-1.29, -1.49, 0.06); Na (0.11, -2.28, 0.01); O (1.64, -1.91, 0.08); Na (2.70, -0.88, -0.05); H (2.94, 0.72, -0.01); O (2.63, 2.08, 0.08); H (1.49, 3.16, 0.04); Na (0.14, 3.54, -0.08); H (-1.36, 3.63, -0.06); O (-2.91, 2.82, 0.01); Na (-3.82, 1.76, 0.01); Na (-4.30, 0.30, 0.06); Na (-4.52, -1.22, -0.08); O (-3.87, -2.66, 0.07); O (-2.89, -3.85, -0.03); Na (-1.62, -4.64, -0.06); H (-0.15, -5.11, 0.06); O (1.40, -5.12, -0.00); Na (2.72, -4.66, -0.01); O (3.96, -3.88, 0.03); Na (5.03, -2.68, 0.03); O (5.77, -1.32, 0.02); Na (5.86, 0.27, -0.04); H (5.72, 1.69, 0.04); H (5.31, 3.16, 0.07); O (4.40, 4.42, 0.04); H (3.25, 5.51, -0.04)

Relaxed: Na11H7O10
Energy released: 1650 kcal/mol, ±2%

Relaxed positions (Å):
O 1.24 0.72 0.64
Na -0.76 -0.17 -0.10
Na 0.26 -2.92 1.05
O 2.49 -2.76 0.68
Na 3.14 -0.62 1.01
H 2.66 1.60 1.22
O 3.60 1.75 1.45
H 3.84 2.56 0.94
Na 0.48 2.66 -0.33
H -1.64 1.85 -1.80
O -1.53 1.88 -0.84
Na -3.55 2.22 -0.10
Na -6.21 0.71 1.11
Na -3.61 -1.28 -0.04
O -1.78 -2.06 0.83
O -1.65 -2.09 -0.73
Na -1.87 -4.16 -0.15
H -0.12 -5.87 1.03
O 0.00 -5.08 0.50
Na 2.13 -5.00 -0.19
O 4.17 -5.11 -1.00
Na 4.58 -3.02 -0.51
O 4.99 -0.79 -0.36
Na 5.27 1.40 -0.42
H 4.43 3.32 -0.47
H 3.12 3.70 -0.79
O 2.15 3.96 -0.98
H 2.22 4.79 -1.45

**Spring of single atoms of B and N, B12N12**

Start (Å):
B 1.78 1.38 0.34
N 0.59 1.99 0.55
B -0.70 2.27 0.92
N -1.91 1.21 1.26
B -2.26 -0.13 1.40
N -1.68 -1.52 1.73
B -0.44 -2.29 2.09
N 0.90 -2.06 2.52
B 2.06 -1.03 2.73
N 2.29 0.43 3.04
B 1.56 1.65 3.43
N 0.38 2.21 3.65
B -1.24 1.84 3.98
N -2.06 0.75 4.18
B -2.24 -0.51 4.63
N -1.34 -1.80 4.86
B -0.06 -2.35 5.17
N 1.28 -1.81 5.54
B 2.14 -0.74 5.82
N 2.15 0.84 6.15
B 1.22 1.97 6.47
N -0.12 2.26 6.68
B -1.56 1.64 6.91
N -2.21 0.46 7.27

Relaxed: B12N12
Energy released: 2587 kJ/mol, ±2%

Relaxed positions (Å):
B (-1.70, 1.40, -0.21); N (-2.11, 1.26, -1.49); B (-2.41, 0.85, -2.68); N (-2.65, 0.28, -3.88); B (-2.15, -0.94, -3.79); N (-1.60, -2.14, -3.50); B (-1.15, -2.07, -2.27); N (-0.75, -1.87, -1.01); B (-0.85, -0.85, -0.23); N (-1.00, 0.28, 0.54); B (-0.60, 0.44, 1.88); N (-0.24, 0.56, 3.07); B (0.13, 0.65, 4.38); N (0.48, 0.72, 5.59); B (0.86, 0.77, 6.93); N (1.61, -0.22, 7.64); B (2.10, -0.60, 8.80); N (2.59, -0.93, 9.99); B (2.39, -0.10, 11.01); N (2.10, 0.83, 11.91); B (1.44, 1.76, 11.22); N (0.80, 2.58, 10.39); B (0.67, 2.21, 9.12); N (0.58, 1.81, 7.87)

**Table of single atoms of S, S22**

Start (Å):
S -4.19 -2.75 -0.04
S -2.13 -2.61 -0.13
S -0.18 -2.77 0.07
S 1.70 -2.71 0.16
S 3.78 -2.78 0.00
S 4.13 -1.14 0.01
S 4.14 0.87 0.04
S 4.07 2.76 -0.09
S 2.13 2.74 0.00
S 0.11 2.78 -0.03
S -1.80 2.72 -0.07
S -3.79 2.60 0.04
S -4.25 1.26 -0.05
S -4.15 -0.82 0.05
S -4.08 -2.76 -1.95
S -4.16 -2.71 -4.16
S -4.12 2.76 -2.08
S -4.20 2.70 -4.22
S 4.10 -2.76 -2.04
S 4.09 -2.74 -4.22
S 4.14 2.74 -2.08
S 4.12 2.73 -4.15

Relaxed: S8, 2 S4 and 2 S3
Energy released: 3320 kJ/mol, ±2%

Relaxed positions (Å):
S (-4.27, -1.69, 0.99); S (-1.16, -0.64, 0.99); S (-1.04, 0.10, -0.91); S (1.89, -1.68, -0.52); S (2.88, -3.32, -0.36); S (4.72, -3.26, -0.88); S (4.77, -0.07, 0.71); S (3.82, 1.55, 0.32); S (1.87, 1.37, 0.99); S (0.85, 2.87, 0.34); S (-2.61, 3.28, 0.11); S (-3.86, 2.70, -1.22); S (-5.30, 1.58, -0.65); S (-3.15, -0.20, 1.54); S (-3.54, -1.24, -2.49); S (-1.58, -1.45, -2.17); S (-3.58, 0.37, -3.99); S (-1.84, 1.16, -4.06); S (3.41, -1.44, -3.81); S (1.52, -1.66, -3.89); S (3.70, 0.54, -3.10); S (1.95, 1.24, -2.85)

Heated to 2200 K, 1.5 ps at each temperature: S11, S3 and 4 S2